## Interaction energies (computed, isolated molecules, molecules kept rigid in the shapes that they have in contact, zero with the same shapes far apart, machine-learned potential, ±0.004 eV)

### C/C=C/C#N and c1ccoc1 (furan), C···C

| distance (Å) | energy (eV) |
| --- | --- |
| 3.01 | -0.086 |
| 3.21 | -0.166 |
| 3.41 | -0.185 |
| 3.61 | -0.174 |
| 3.81 | -0.153 |
| 4.11 | -0.119 |
| 4.41 | -0.089 |
| 4.91 | -0.055 |
| 5.41 | -0.034 |
| 6.41 | -0.015 |
| 7.41 | -0.008 |
| 9.41 | -0.003 |

### [Br-] (bromide) and c1ccsc1 (thiophene), Br···H

| distance (Å) | energy (eV) |
| --- | --- |
| 2.11 | -0.245 |
| 2.31 | -0.348 |
| 2.51 | -0.371 |
| 2.71 | -0.357 |
| 2.91 | -0.326 |
| 3.21 | -0.272 |
| 3.51 | -0.222 |
| 4.01 | -0.157 |
| 4.51 | -0.113 |
| 5.51 | -0.060 |
| 6.51 | -0.035 |
| 8.51 | -0.017 |

### C#CCN=C=N and CCO (ethanol), H···O

| distance (Å) | energy (eV) |
| --- | --- |
| 1.54 | -0.097 |
| 1.74 | -0.270 |
| 1.94 | -0.308 |
| 2.14 | -0.288 |
| 2.34 | -0.249 |
| 2.64 | -0.187 |
| 2.94 | -0.137 |
| 3.44 | -0.080 |
| 3.94 | -0.049 |
| 4.94 | -0.020 |
| 5.94 | -0.010 |
| 7.94 | -0.003 |

### FCOCBr and Cc1ccccc1 (toluene), Br···C

| distance (Å) | energy (eV) |
| --- | --- |
| 3.47 | -0.125 |
| 3.67 | -0.208 |
| 3.87 | -0.227 |
| 4.07 | -0.216 |
| 4.27 | -0.192 |
| 4.57 | -0.152 |
| 4.87 | -0.117 |
| 5.37 | -0.075 |
| 5.87 | -0.049 |
| 6.87 | -0.024 |
| 7.87 | -0.013 |
| 9.87 | -0.005 |